Bond strengths (calculated, gas phase, 298.15 K, from a machine-learned potential, ±2 kJ/mol)

CC(=O)CC(S)N=O:

| bond | radicals formed | bond dissociation enthalpy (kJ/mol) |
| --- | --- | --- |
| C-N | CC(=O)C[CH]S + [N]=O | 145.7 |
| C-S | CC(=O)C[CH]N=O + sulfanyl radical ([SH]) | 186.4 |
| C-C | [CH2]C(C)=O + O=N[CH]S | 224.4 |
| C-H | CC(=O)C[C](S)N=O + hydrogen atom ([H]) | 294.2 |
| C-C | acetyl radical (C[C]=O) + [CH2]C(S)N=O | 347.1 |
| C-C | methyl radical ([CH3]) + O=[C]CC(S)N=O | 360.9 |
| S-H | CC(=O)CC([S])N=O + hydrogen atom ([H]) | 366.0 |
| C-H | CC(=O)[CH]C(S)N=O + hydrogen atom ([H]) | 397.5 |
| C-H | [CH2]C(=O)CC(S)N=O + hydrogen atom ([H]) | 404.4 |

COC(=O)C1COC(C(C)C)C1:

| bond | radicals formed | bond dissociation enthalpy (kJ/mol) |
| --- | --- | --- |
| C-C | COC(=O)C1C[CH]OC1 + isopropyl radical (C[CH]C) | 356.0 |
| C-O | methyl radical ([CH3]) + CC(C)C1CC(C([O])=O)CO1 | 366.7 |
| C-C | C[CH]C1CC(C(=O)OC)CO1 + methyl radical ([CH3]) | 373.3 |
| C-H | COC(=O)[C]1COC(C(C)C)C1 + hydrogen atom ([H]) | 378.1 |
| C-C | CO[C]=O + CC(C)C1C[CH]CO1 | 381.4 |
| C-H | COC(=O)C1[CH]OC(C(C)C)C1 + hydrogen atom ([H]) | 389.1 |
| C-H | COC(=O)C1CO[C](C(C)C)C1 + hydrogen atom ([H]) | 392.5 |
| C-H | COC(=O)C1COC([C](C)C)C1 + hydrogen atom ([H]) | 408.9 |
| C-H | [CH2]OC(=O)C1COC(C(C)C)C1 + hydrogen atom ([H]) | 415.0 |
| C-H | COC(=O)C1[CH]C(C(C)C)OC1 + hydrogen atom ([H]) | 417.7 |
| C-O | methoxy radical (C[O]) + CC(C)C1CC([C]=O)CO1 | 421.2 |
| C-H | [CH2]C(C)C1CC(C(=O)OC)CO1 + hydrogen atom ([H]) | 425.4 |

CCc1cc(OC)nc(S(C)(=O)=O)n1:

| bond | radicals formed | bond dissociation enthalpy (kJ/mol) |
| --- | --- | --- |
| C-S | CCc1cc(OC)nc([S](=O)=O)n1 + methyl radical ([CH3]) | 310.2 |
| C-S | CCc1cc(OC)n[c]n1 + C[S](=O)=O | 313.4 |
| C-C | methyl radical ([CH3]) + [CH2]c1cc(OC)nc(S(C)(=O)=O)n1 | 337.3 |
| C-O | CCc1cc([O])nc(S(C)(=O)=O)n1 + methyl radical ([CH3]) | 342.7 |
| C-H | C[CH]c1cc(OC)nc(S(C)(=O)=O)n1 + hydrogen atom ([H]) | 370.3 |
| C-H | [CH2]Oc1cc(CC)nc(S(C)(=O)=O)n1 + hydrogen atom ([H]) | 417.6 |
| C-C | ethyl radical ([CH2]C) + COc1c[c]nc(S(C)(=O)=O)n1 | 428.5 |
| C-H | [CH2]Cc1cc(OC)nc(S(C)(=O)=O)n1 + hydrogen atom ([H]) | 429.0 |
| C-H | [CH2]S(=O)(=O)c1nc(CC)cc(OC)n1 + hydrogen atom ([H]) | 440.0 |
| C-O | CCc1c[c]nc(S(C)(=O)=O)n1 + methoxy radical (C[O]) | 453.7 |
| C-H | CCc1[c]c(OC)nc(S(C)(=O)=O)n1 + hydrogen atom ([H]) | 485.8 |

C1CCC23NCCC2SCCC3C1:

| bond | radicals formed | bond dissociation enthalpy (kJ/mol) |
| --- | --- | --- |
| C-H | [CH]1CC2SCCC3CCCCC32N1 + hydrogen atom ([H]) | 383.0 |
| N-H | C1CCC23[N]CCC2SCCC3C1 + hydrogen atom ([H]) | 385.2 |
| C-H | C1CCC23NCC[C]2SCCC3C1 + hydrogen atom ([H]) | 385.7 |
| C-H | [CH]1CC2CCCCC23NCCC3S1 + hydrogen atom ([H]) | 390.1 |
| C-H | C1CCC23NCCC2SCC[C]3C1 + hydrogen atom ([H]) | 406.5 |
| C-H | [CH]1CSC2CCNC23CCCCC13 + hydrogen atom ([H]) | 406.9 |
| C-H | [CH]1CNC23CCCCC2CCSC13 + hydrogen atom ([H]) | 407.6 |
| C-H | [CH]1CCC23NCCC2SCCC3C1 + hydrogen atom ([H]) | 412.5 |
| C-H | [CH]1CCC2CCSC3CCNC23C1 + hydrogen atom ([H]) | 414.1 |
| C-H | [CH]1CCCC2CCSC3CCNC123 + hydrogen atom ([H]) | 415.6 |
| C-H | [CH]1CCCC23NCCC2SCCC13 + hydrogen atom ([H]) | 417.4 |

O=CCC#CCF:

| bond | radicals formed | bond dissociation enthalpy (kJ/mol) |
| --- | --- | --- |
| C-C | formyl radical ([CH]=O) + [CH2]C#CCF | 296.6 |
| C-H | O=C[CH]C#CCF + hydrogen atom ([H]) | 347.1 |
| C-H | O=CCC#C[CH]F + hydrogen atom ([H]) | 372.6 |
| C-H | O=[C]CC#CCF + hydrogen atom ([H]) | 377.3 |
| C-F | [CH2]C#CCC=O + fluorine atom ([F]) | 409.4 |
| C-C | [CH2]C=O + [C]#CCF | 489.9 |
| C-C | [C]#CCC=O + [CH2]F | 516.4 |

COC(=O)C1CCC(CN)C(OC)C1:

| bond | radicals formed | bond dissociation enthalpy (kJ/mol) |
| --- | --- | --- |
| C-C | COC(=O)C1CC[CH]C(OC)C1 + [CH2]N | 341.6 |
| C-O | COC(=O)C1CCC(CN)C([O])C1 + methyl radical ([CH3]) | 346.6 |
| C-N | [CH2]C1CCC(C(=O)OC)CC1OC + amino radical ([NH2]) | 358.5 |
| C-O | COC(=O)C1C[CH]C(CN)CC1 + methoxy radical (C[O]) | 362.0 |
| C-O | methyl radical ([CH3]) + COC1CC(C([O])=O)CCC1CN | 362.5 |
| C-H | COC(=O)[C]1CCC(CN)C(OC)C1 + hydrogen atom ([H]) | 381.9 |
| C-H | COC(=O)C1CCC([CH]N)C(OC)C1 + hydrogen atom ([H]) | 385.4 |
| C-C | CO[C]=O + COC1C[CH]CCC1CN | 387.7 |
| C-H | CO[C]1CC(C(=O)OC)CCC1CN + hydrogen atom ([H]) | 397.0 |
| C-H | [CH2]OC1CC(C(=O)OC)CCC1CN + hydrogen atom ([H]) | 400.0 |
| C-H | COC(=O)C1CC[C](CN)C(OC)C1 + hydrogen atom ([H]) | 410.1 |
| N-H | COC(=O)C1CCC(C[NH])C(OC)C1 + hydrogen atom ([H]) | 413.9 |
| C-H | [CH2]OC(=O)C1CCC(CN)C(OC)C1 + hydrogen atom ([H]) | 414.8 |
| C-H | COC(=O)C1C[CH]C(CN)C(OC)C1 + hydrogen atom ([H]) | 415.9 |
| C-O | methoxy radical (C[O]) + COC1CC([C]=O)CCC1CN | 416.4 |
| C-H | COC(=O)C1[CH]CC(CN)C(OC)C1 + hydrogen atom ([H]) | 417.2 |
| C-H | COC(=O)C1[CH]C(OC)C(CN)CC1 + hydrogen atom ([H]) | 419.0 |

O=P(O)(O)OP(=O)(O)OCF:

| bond | radicals formed | bond dissociation enthalpy (kJ/mol) |
| --- | --- | --- |
| C-O | [O]P(=O)(O)OP(=O)(O)O + [CH2]F | 428.7 |
| C-H | O=P(O)(O)OP(=O)(O)O[CH]F + hydrogen atom ([H]) | 431.1 |
| O-P | O=[P](O)OP(=O)(O)O + [O]CF | 468.0 |
| C-F | [CH2]OP(=O)(O)OP(=O)(O)O + fluorine atom ([F]) | 500.0 |
| O-H | [O]P(=O)(O)OP(=O)(O)OCF + hydrogen atom ([H]) | 501.2 |
| O-H | [O]P(=O)(OCF)OP(=O)(O)O + hydrogen atom ([H]) | 516.0 |
| O-P | [O]P(=O)(O)O + O=[P](O)OCF | 516.8 |
| O-P | O=[P](O)O + [O]P(=O)(O)OCF | 521.6 |
| O-P | O=[P](O)OP(=O)(O)OCF + hydroxyl radical ([OH]) | 533.1 |
| O-P | O=[P](OCF)OP(=O)(O)O + hydroxyl radical ([OH]) | 542.4 |

CC(=O)NC1CC(C(F)(F)F)CCC1=O:

| bond | radicals formed | bond dissociation enthalpy (kJ/mol) |
| --- | --- | --- |
| C-H | CC(=O)N[C]1CC(C(F)(F)F)CCC1=O + hydrogen atom ([H]) | 339.5 |
| C-C | methyl radical ([CH3]) + O=[C]NC1CC(C(F)(F)F)CCC1=O | 374.8 |
| C-N | CC([NH])=O + O=C1[CH]CC(C(F)(F)F)CC1 | 377.1 |
| C-H | CC(=O)NC1CC(C(F)(F)F)C[CH]C1=O + hydrogen atom ([H]) | 387.3 |
| C-H | [CH2]C(=O)NC1CC(C(F)(F)F)CCC1=O + hydrogen atom ([H]) | 411.7 |
| C-N | acetyl radical (C[C]=O) + [NH]C1CC(C(F)(F)F)CCC1=O | 412.7 |
| C-C | CC(=O)NC1C[CH]CCC1=O + F[C](F)F | 416.8 |
| C-H | CC(=O)NC1CC(C(F)(F)F)[CH]CC1=O + hydrogen atom ([H]) | 417.9 |
| C-H | CC(=O)NC1C[C](C(F)(F)F)CCC1=O + hydrogen atom ([H]) | 419.5 |
| C-H | CC(=O)NC1[CH]C(C(F)(F)F)CCC1=O + hydrogen atom ([H]) | 424.2 |
| N-H | CC(=O)[N]C1CC(C(F)(F)F)CCC1=O + hydrogen atom ([H]) | 457.8 |
| C-F | CC(=O)NC1CC([C](F)F)CCC1=O + fluorine atom ([F]) | 533.9 |